Reaction enthalpies from bond strengths, computed (gas phase, 298.15 K, bond dissociation enthalpies in kcal/mol, machine-learned potential, ±0.5 kcal/mol)

Nc1cnc[nH]1 + ClCl → Cl + Nc1cnc(Cl)[nH]1; broken H-C in Nc1cnc[nH]1 115.7, Cl-Cl in ClCl 57.8; formed H-Cl in Cl 103.0, C-Cl in Nc1cnc(Cl)[nH]1 98.2; ΔH 173.5 - 201.2 = -27.7 kcal/mol